## Acidities of COc1ccc2cc(C(N)CCC3CC3P(C)C)ncc2c1, calculated (gas phase, 298.15 K, ±0.7 kcal/mol)

{"ion_formed": "COc1ccc2cc(C([NH-])CCC3CC3P(C)C)ncc2c1", "atom": "N", "deprotonation_enthalpy_kcal_per_mol": 382.4}